Relaxed molecules, calculated positions (Å). Atoms in the order of the SMILES, hydrogens last

atom x y z
N1 -5.328 2.254 3.457
C2 -4.355 1.763 3.064
C3 -3.150 1.156 2.577
C4 -2.027 1.945 2.328
C5 -0.863 1.356 1.853
C6 -0.807 -0.018 1.631
C7 0.436 -0.677 1.075
N8 1.621 0.132 1.333
C9 0.219 -0.871 -0.431
O10 -0.445 -1.806 -0.851
N11 0.769 0.075 -1.212
C12 0.644 0.020 -2.651
C13 1.637 -0.942 -3.279
C14 3.058 -0.508 -3.053
O15 3.402 0.508 -2.504
O16 3.938 -1.399 -3.544
C17 -1.936 -0.800 1.878
C18 -3.104 -0.221 2.349
H19 -2.073 3.010 2.501
H20 0.003 1.968 1.646
H21 0.493 -1.689 1.484
H22 2.457 -0.392 1.109
H23 1.674 0.365 2.317
H24 1.383 0.744 -0.778
H25 0.793 1.024 -3.040
H26 -0.366 -0.307 -2.889
H27 1.479 -1.020 -4.356
H28 1.506 -1.944 -2.871
H29 4.818 -1.041 -3.369
H30 -1.899 -1.863 1.685
H31 -3.979 -0.825 2.540

SMILES: N#Cc1ccc([C@H](N)C(=O)NCCC(=O)O)cc1

---

atom x y z
O1 -3.331 -0.949 -1.480
P2 -2.228 -1.858 -1.792
O3 -1.272 -1.361 -2.947
O4 -2.655 -3.287 -2.271
O5 -1.288 -2.224 -0.587
C6 -0.204 -1.378 -0.184
C7 -0.664 0.010 0.247
O8 -1.203 0.714 -0.864
C9 0.520 0.762 0.800
C10 1.005 0.446 2.068
C11 2.124 1.086 2.585
C12 2.748 2.046 1.808
F13 3.831 2.671 2.299
C14 2.290 2.389 0.551
C15 1.168 1.739 0.049
H16 -1.058 -0.429 -2.809
H17 -3.585 -3.306 -2.511
H18 0.507 -1.283 -1.006
H19 0.273 -1.894 0.645
H20 -1.427 -0.098 1.022
H21 -2.147 0.496 -0.922
H22 0.501 -0.302 2.667
H23 2.509 0.856 3.567
H24 2.802 3.151 -0.016
H25 0.782 2.001 -0.925

SMILES: O=P(O)(O)OC[C@H](O)c1ccc(F)cc1

---

atom x y z
O1 0.268 -0.290 -2.529
C2 0.851 0.519 -1.853
O3 1.364 1.656 -2.360
C4 1.112 0.406 -0.377
C5 0.489 -0.837 0.239
C6 -1.025 -0.791 0.270
O7 -1.520 0.362 0.988
N8 -1.473 0.226 2.383
O9 -1.807 1.225 2.956
O10 -1.124 -0.835 2.836
H11 1.163 1.650 -3.305
H12 0.747 1.316 0.100
H13 2.195 0.407 -0.242
H14 0.868 -0.972 1.251
H15 0.775 -1.717 -0.336
H16 -1.434 -0.636 -0.724
H17 -1.447 -1.693 0.702

SMILES: O=C(O)CCCO[N+](=O)[O-]

---

atom x y z
N1 1.650 3.193 4.322
C2 1.245 2.346 3.645
C3 0.741 1.295 2.809
C4 1.604 0.307 2.337
C5 1.107 -0.710 1.533
C6 -0.244 -0.754 1.195
C7 -0.795 -1.840 0.303
C8 -1.295 -1.233 -0.992
O9 -2.472 -1.189 -1.270
C10 -0.252 -0.658 -1.893
C11 -0.599 -0.114 -3.056
C12 0.392 0.463 -4.011
F13 1.647 0.385 -3.564
F14 0.344 -0.173 -5.187
F15 0.128 1.752 -4.249
C16 -1.098 0.243 1.670
C17 -0.615 1.263 2.474
H18 2.651 0.337 2.602
H19 1.775 -1.480 1.172
H20 -1.632 -2.349 0.775
H21 -0.013 -2.569 0.082
H22 0.784 -0.699 -1.583
H23 -1.634 -0.069 -3.364
H24 -2.147 0.219 1.406
H25 -1.274 2.033 2.844

SMILES: N#Cc1ccc(CC(=O)/C=C/C(F)(F)F)cc1

---

atom x y z
N1 -1.214 -2.993 0.554
C2 -1.981 -2.129 0.604
C3 -2.897 -0.989 0.670
C4 -2.149 0.329 0.901
C5 -1.222 0.355 2.124
C6 0.199 0.170 1.568
C7 0.181 0.896 0.217
C8 1.265 0.523 -0.746
C9 2.180 1.461 -1.208
C10 3.177 1.060 -2.090
N11 3.316 -0.189 -2.534
C12 2.428 -1.084 -2.088
C13 1.399 -0.785 -1.207
C14 -1.232 0.614 -0.293
O15 -1.586 0.572 -1.442
H16 -3.441 -0.934 -0.272
H17 -3.612 -1.165 1.472
H18 -2.903 1.115 0.940
H19 -1.302 1.321 2.623
H20 -1.476 -0.411 2.855
H21 0.407 -0.887 1.406
H22 0.963 0.562 2.234
H23 0.213 1.977 0.400
H24 2.123 2.493 -0.889
H25 3.899 1.778 -2.456
H26 2.548 -2.095 -2.457
H27 0.717 -1.565 -0.892

SMILES: N#CC[C@H]1CC[C@@H](c2ccncc2)C1=O

---

atom x y z
C1 -0.982 -0.355 -2.609
C2 -0.610 0.388 -1.737
C3 -0.182 1.266 -0.652
C4 -0.319 0.609 0.704
O5 -0.867 1.146 1.635
C6 0.348 -0.755 0.904
O7 0.081 -1.248 2.165
O8 1.716 -0.482 0.687
H9 -1.304 -0.999 -3.390
H10 -0.763 2.187 -0.642
H11 0.873 1.516 -0.782
H12 -0.016 -1.480 0.175
H13 -0.172 -0.494 2.713
H14 2.198 -1.300 0.827

SMILES: C#CCC(=O)C(O)O

---

atom x y z
C1 1.184 -2.999 0.912
C2 1.302 -1.492 0.930
O3 2.318 -0.933 1.294
N4 0.176 -0.854 0.478
C5 -0.033 0.527 0.327
C6 -1.275 1.015 0.165
C7 -2.553 0.272 0.116
C8 -2.997 -0.445 -1.087
O9 -2.528 -1.166 0.058
C10 1.163 1.403 0.297
C11 1.961 1.495 -0.973
C12 1.162 2.677 -0.493
H13 0.154 -3.342 0.987
H14 1.604 -3.369 -0.022
H15 1.770 -3.403 1.732
H16 -0.648 -1.418 0.335
H17 -1.374 2.087 0.064
H18 -3.336 0.650 0.765
H19 -4.054 -0.562 -1.287
H20 -2.335 -0.473 -1.942
H21 1.754 1.393 1.199
H22 3.035 1.518 -0.887
H23 1.577 0.962 -1.832
H24 1.697 3.516 -0.076
H25 0.280 2.937 -1.058

SMILES: CC(=O)N/C(=C\[C@H]1CO1)C1CC1

---

atom x y z
O1 0.983 0.437 2.551
C2 0.284 -0.277 1.866
N3 0.134 -0.141 0.519
C4 0.827 0.949 -0.168
Si5 -0.268 2.477 -0.327
C6 -0.739 -1.015 -0.211
C7 -0.008 -2.166 -0.874
F8 -0.877 -2.943 -1.527
F9 0.902 -1.747 -1.759
F10 0.625 -2.924 0.022
H11 -0.303 -1.113 2.274
H12 1.705 1.195 0.427
H13 1.173 0.598 -1.139
H14 0.448 3.532 -1.069
H15 -0.648 2.953 1.014
H16 -1.493 2.110 -1.069
H17 -1.272 -0.468 -0.988
H18 -1.474 -1.457 0.459

SMILES: O=CN(C[SiH3])CC(F)(F)F